# Calculated geometry and vibrations of COCC(C[S@@](C)=O)(OC)OC, C7H16O4S (gas phase, Å, at the energy minimum)

28
COCC(C[S@@](C)=O)(OC)OC
S 1.0644 0.8328 1.9919
H 1.0862 -1.4894 1.4492
C -0.0405 0.3939 -0.6414
H -1.0569 -2.1423 -1.0349
O -1.2717 -0.7171 1.0688
H -0.7071 -1.2534 -2.5425
H 1.3716 0.5954 -2.8238
H 1.3360 2.2548 -2.1818
H 0.3804 -2.5468 -1.9946
O 0.5551 -0.8376 -0.9440
C -2.3612 -0.6707 1.9655
H -2.2102 -1.4588 2.6968
H 0.3178 1.8201 -3.5653
C 1.7854 -0.8065 1.9213
C 0.7379 1.4610 -2.6313
H -1.6618 1.2260 0.4775
H -2.1528 -0.0270 -0.6736
H -2.4009 0.2949 2.4767
H 1.9846 -1.0912 2.9518
O 2.1463 1.7408 2.4508
H 0.7434 2.2186 0.1683
C 0.9781 1.1543 0.2031
C -0.2686 -1.7391 -1.6707
O -0.3664 1.1130 -1.8097
H 2.7175 -0.7415 1.3638
C -1.3887 0.2519 0.0582
H 1.9896 1.0023 -0.1736
H -3.3073 -0.8384 1.4437

Harmonic vibrations (cm^-1): 55, 73, 96, 108, 125, 137, 146, 162, 179, 206, 213, 235, 249, 264, 306, 325, 352, 360, 375, 409, 442, 592, 633, 694, 790, 806, 866, 949, 962, 967, 990, 1049, 1082, 1099, 1107, 1150, 1169, 1182, 1184, 1188, 1201, 1223, 1228, 1241, 1273, 1304, 1328, 1332, 1420, 1450, 1456, 1469, 1471, 1477, 1484, 1501, 1504, 1509, 1509, 1518, 1523, 1532, 3002, 3010, 3032, 3036, 3052, 3054, 3058, 3066, 3103, 3110, 3125, 3146, 3149, 3152, 3153, 3184
Zero-point energy: 620 kJ/mol
Entropy at 298.15 K (vibrations below 60 cm^-1 counted as 60): 510.5 J/(mol K)
Rotational constants (GHz): 0.951, 0.676, 0.518